Calculated geometry (gas phase, Å, at the energy minimum)

**CSc1cocc1-c1ccccc1, C11H10OS**

Rotational constants (GHz): 1.125, 0.548, 0.413

23
C11H10OS
C 1.181 1.288 2.226
S 2.393 0.173 1.483
C 2.054 0.449 -0.211
C 2.942 0.965 -1.099
O 2.408 1.020 -2.343
C 1.140 0.543 -2.240
C 0.850 0.169 -0.966
C -0.426 -0.382 -0.493
C -1.634 0.142 -0.963
C -2.848 -0.385 -0.540
C -2.872 -1.437 0.370
C -1.675 -1.961 0.847
C -0.460 -1.440 0.419
H 1.383 2.315 1.934
H 1.287 1.187 3.303
H 0.172 1.003 1.936
H 3.950 1.320 -0.987
H 0.574 0.503 -3.153
H -1.616 0.976 -1.652
H -3.773 0.031 -0.912
H -3.815 -1.844 0.704
H -1.686 -2.781 1.552
H 0.469 -1.853 0.787

**CSc1cocc1Br, C5H5BrOS**

Rotational constants (GHz): 1.408, 1.040, 0.644

13
C5H5BrOS
C -1.457 -1.634 -0.860
S -0.395 -1.708 0.602
C 0.431 -0.180 0.455
C 1.747 0.001 0.169
O 2.083 1.314 0.205
C 0.952 2.005 0.514
C -0.080 1.147 0.683
Br -1.828 1.595 1.135
H -2.057 -2.541 -0.847
H -2.113 -0.770 -0.812
H -0.856 -1.608 -1.765
H 2.534 -0.693 -0.063
H 1.038 3.073 0.584

**CSc1cocc1C#N, C6H5NOS**

Rotational constants (GHz): 1.759, 1.395, 0.845

14
C6H5NOS
C 0.259 -1.740 1.569
S -0.185 -0.022 1.918
C 0.115 0.694 0.356
C 0.991 1.693 0.080
O 0.900 2.076 -1.223
C -0.039 1.301 -1.802
C -0.566 0.438 -0.893
C -1.577 -0.531 -1.127
N -2.388 -1.340 -1.296
H 1.309 -1.815 1.300
H -0.370 -2.151 0.785
H 0.080 -2.288 2.491
H 1.704 2.219 0.687
H -0.233 1.466 -2.845

**CSc1cocc1C(=O)O, C6H6O3S**

Rotational constants (GHz): 1.441, 1.131, 0.678

16
C6H6O3S
C 0.624 -0.580 2.439
S -0.665 -1.427 1.501
C -0.228 -0.988 -0.133
C 0.126 -1.885 -1.088
O 0.297 -1.277 -2.296
C 0.055 0.035 -2.109
C -0.276 0.287 -0.814
C -0.601 1.605 -0.268
O -0.766 1.865 0.897
O -0.693 2.541 -1.240
H 0.441 -0.821 3.483
H 0.545 0.493 2.294
H 1.606 -0.946 2.151
H 0.272 -2.948 -1.060
H 0.153 0.674 -2.967
H -0.890 3.371 -0.789

**CSc1cocc1CN, C6H9NOS**

Rotational constants (GHz): 1.676, 1.326, 0.843

18
C6H9NOS
C 1.691 0.467 1.842
S 1.247 -1.221 1.368
C -0.337 -0.955 0.677
C -1.518 -1.292 1.257
O -2.557 -1.038 0.423
C -2.019 -0.525 -0.718
C -0.669 -0.449 -0.635
C 0.268 0.057 -1.677
N 0.742 1.403 -1.335
H 2.716 0.424 2.204
H 1.628 1.119 0.975
H 1.040 0.818 2.639
H -1.760 -1.719 2.212
H -2.717 -0.277 -1.497
H -0.229 0.006 -2.651
H 1.139 -0.599 -1.717
H -0.043 2.042 -1.317
H 1.377 1.738 -2.049

**CSc1cocc1Cc1ccccc1, C12H12OS**

Rotational constants (GHz): 1.032, 0.464, 0.387

26
C12H12OS
C -2.224 -0.369 -0.983
S -2.536 0.464 0.593
C -1.334 1.736 0.542
C -1.540 3.006 0.106
O -0.422 3.755 0.250
C 0.522 2.937 0.800
C 0.032 1.692 1.010
C 0.740 0.516 1.599
C 0.934 -0.610 0.609
C 0.480 -1.895 0.896
C 0.642 -2.927 -0.024
C 1.264 -2.684 -1.243
C 1.724 -1.403 -1.536
C 1.557 -0.375 -0.617
H -2.395 0.316 -1.809
H -1.215 -0.770 -1.020
H -2.940 -1.188 -1.037
H -2.402 3.499 -0.305
H 1.480 3.387 0.991
H 0.171 0.140 2.450
H 1.710 0.843 1.979
H -0.019 -2.083 1.836
H 0.278 -3.918 0.211
H 1.388 -3.483 -1.959
H 2.208 -1.206 -2.483
H 1.898 0.625 -0.856